**Conformers of COc1ccc(N(C)[C@@H]2CSCC[C@@H]2C(C)=O)c(S(N)(=O)=O)c1 (computed, gas phase, atoms numbered as in the SMILES, hydrogens last, ±0.1 kcal/mol)**

| conformer | shape | ΔE (kcal/mol) |
| --- | --- | --- |
| 1 | C1-O2-C3-C4 0°; C5-C6-N7-C8 77°; C6-N7-C9-C10 -46°; C13-C14-C15-C16 119°; C6-C18-S19-N20 -68°; N7 on C9 equatorial; C15 on C14 axial; hydrogen bond N20-H···O17 2.04 Å | 0.00 |
| 2 | C1-O2-C3-C4 1°; C5-C6-N7-C8 -85°; C6-N7-C9-C10 168°; C13-C14-C15-C16 96°; C6-C18-S19-N20 53°; N7 on C9 equatorial; C15 on C14 axial | 0.34 |
| 3 | C1-O2-C3-C4 1°; C5-C6-N7-C8 68°; C6-N7-C9-C10 75°; C13-C14-C15-C16 94°; C6-C18-S19-N20 53°; N7 on C9 equatorial; C15 on C14 axial | 2.88 |
| 4 | C1-O2-C3-C4 0°; C5-C6-N7-C8 52°; C6-N7-C9-C10 -157°; C13-C14-C15-C16 -60°; C6-C18-S19-N20 59°; N7 on C9 equatorial; C15 on C14 axial | 6.90 |
| 5 | C1-O2-C3-C4 180°; C5-C6-N7-C8 115°; C6-N7-C9-C10 -145°; C13-C14-C15-C16 87°; C6-C18-S19-N20 82°; N7 on C9 equatorial; C15 on C14 axial | 8.80 |